**Calculated reaction thermochemistry (gas phase, 298.15 K, ±3 kJ/mol)**

reaction: heat of reaction (kJ/mol)
Cc1cccc(N)c1F + O[N+](=O)[O-] (nitric acid) -> Cc1cc([N+](=O)[O-])cc(N)c1F + O (water): -130
Cc1cccc(N)c1F + ClCl (chlorine) -> Cc1c(Cl)ccc(N)c1F + Cl (hydrogen chloride): -121
Cc1cccc(N)c1F + O[N+](=O)[O-] (nitric acid) -> Cc1ccc([N+](=O)[O-])c(N)c1F + O (water): -134
Cc1cccc(N)c1F + ClCl (chlorine) -> Cc1cc(Cl)cc(N)c1F + Cl (hydrogen chloride): -122
Oc1c(S)cccc1S + O[N+](=O)[O-] (nitric acid) -> O=[N+]([O-])c1ccc(S)c(O)c1S + O (water): -109
Oc1c(S)cccc1S + ClCl (chlorine) -> Oc1c(S)cc(Cl)cc1S + Cl (hydrogen chloride): -118
Oc1c(S)cccc1S + ClCl (chlorine) -> Oc1c(S)ccc(Cl)c1S + Cl (hydrogen chloride): -121
Oc1c(S)cccc1S + O[N+](=O)[O-] (nitric acid) -> O=[N+]([O-])c1cc(S)c(O)c(S)c1 + O (water): -125
Brc1cnco1 + ClCl (chlorine) -> Clc1ncc(Br)o1 + Cl (hydrogen chloride): -106
Brc1cnco1 + Cl (hydrogen chloride) -> Clc1cnco1 + Br (hydrogen bromide): 4
Brc1cnco1 + O[N+](=O)[O-] (nitric acid) -> O=[N+]([O-])c1ncc(Br)o1 + O (water): -76
Brc1cnco1 + ClCl (chlorine) -> Clc1ncoc1Br + Cl (hydrogen chloride): -108
C#Cc1cnco1 + O[N+](=O)[O-] (nitric acid) -> C#Cc1ocnc1[N+](=O)[O-] + O (water): -94
C#Cc1cnco1 + C (methane) -> C#C (acetylene) + Cc1cnco1: 18
C#Cc1cnco1 + ClCl (chlorine) -> C#Cc1ocnc1Cl + Cl (hydrogen chloride): -110
C#Cc1cnco1 + ClCl (chlorine) -> C#Cc1cnc(Cl)o1 + Cl (hydrogen chloride): -107
C=CCc1cnco1 + C (methane) -> C=CC (propene) + Cc1cnco1: 5
C=CCc1cnco1 + Br (hydrogen bromide) -> BrCCCc1cnco1: -77
C=CCc1cnco1 + ClCl (chlorine) -> C=CC(Cl)c1cnco1 + Cl (hydrogen chloride): -114
C=CCc1cnco1 + O (water) -> OCCCc1cnco1: -42
C=Cc1cnco1 + O (water) -> CC(O)c1cnco1: -33
C=Cc1cnco1 + O[N+](=O)[O-] (nitric acid) -> C=Cc1ocnc1[N+](=O)[O-] + O (water): -105
C=Cc1cnco1 + C (methane) -> C=C (ethylene) + Cc1cnco1: 29
C=Cc1cnco1 + O[N+](=O)[O-] (nitric acid) -> C=Cc1cnc([N+](=O)[O-])o1 + O (water): -82
CC(=O)Nc1cnco1 + O[N+](=O)[O-] (nitric acid) -> CC(=O)Nc1cnc([N+](=O)[O-])o1 + O (water): -85
CC(=O)Nc1cnco1 + O[N+](=O)[O-] (nitric acid) -> CC(=O)Nc1ocnc1[N+](=O)[O-] + O (water): -110
CC(=O)Nc1cnco1 + O (water) -> CC(=O)O (acetic acid) + Nc1cnco1: 6
CC(=O)Nc1cnco1 + ClCl (chlorine) -> CC(=O)Nc1ocnc1Cl + Cl (hydrogen chloride): -96
CC(=O)c1cnco1 + CN (methylamine) -> CN=C(C)c1cnco1 + O (water): -4
CC(=O)c1cnco1 + ClCl (chlorine) -> O=C(CCl)c1cnco1 + Cl (hydrogen chloride): -97
CC(=O)c1cnco1 + C#N (hydrogen cyanide) -> CC(O)(C#N)c1cnco1: -27
CC(=O)c1cnco1 + O[N+](=O)[O-] (nitric acid) -> CC(=O)c1cnc([N+](=O)[O-])o1 + O (water): -76